# Geometry of C[C@H](CCCO)OC(=O)CBr, C7H13BrO3 (computed, isolated molecules, Å, at the energy minimum)

24
C7H13BrO3
H 3.429 0.309 0.423
H -1.557 2.800 -0.244
H -0.122 -1.421 1.419
O 1.468 0.925 -2.000
C -1.560 -1.981 -0.063
C -1.151 -1.167 1.153
H 0.197 -2.151 -0.889
H -1.024 0.824 1.948
H -0.722 0.577 -1.072
C -0.450 0.974 -0.097
C -1.287 0.345 1.001
H -2.330 0.601 0.799
C 3.067 -0.068 -0.526
C -0.526 2.484 -0.088
O -0.672 -1.844 -1.163
H -2.532 -1.652 -0.431
C 1.733 0.530 -0.895
H 0.085 2.906 -0.883
H -0.188 2.874 0.872
H -1.655 -3.033 0.219
H -1.776 -1.483 1.992
Br 2.878 -1.991 -0.308
O 0.919 0.557 0.159
H 3.777 0.087 -1.327

Rotational constants (GHz): 1.026, 0.539, 0.415